Calculated conformers (gas phase, atoms numbered as in the SMILES, hydrogens last, ±0.004 eV)

CNC(=O)[C@@H]1C[C@@]2(OC)[C@H](CCS[C@H]2P(C)C)CSO1

conformer  shape                                                                                                                                                         energy above the lowest (eV)
1          C1-N2-C3-O4 0°; N2-C3-C5-C6 127°; C6-C7-O8-C9 -170°; S13-C14-P15-C16 -66°; C6 on C7 axial; O8 on C7 equatorial; C18 on C10 equatorial; P15 on C14 equatorial  0.000
2          C1-N2-C3-O4 1°; N2-C3-C5-C6 124°; C6-C7-O8-C9 -23°; S13-C14-P15-C16 -67°; C6 on C7 axial; O8 on C7 equatorial; C18 on C10 equatorial; P15 on C14 equatorial   0.024
3          C1-N2-C3-O4 0°; N2-C3-C5-C6 133°; C6-C7-O8-C9 -63°; S13-C14-P15-C16 -131°                                                                                     0.070
4          C1-N2-C3-O4 1°; N2-C3-C5-C6 142°; C6-C7-O8-C9 -64°; S13-C14-P15-C16 -155°                                                                                     0.110
5          C1-N2-C3-O4 6°; N2-C3-C5-C6 157°; C6-C7-O8-C9 177°; S13-C14-P15-C16 -68°                                                                                      0.208

CNC(=O)[C@@H]1CC[C@H](C(=O)OC)[C@]1(O)NC

conformer  shape                                                                                                                                                                energy above the lowest (eV)
1          C1-N2-C3-O4 -3°; N2-C3-C5-C6 168°; C7-C8-C9-O10 2°; C8-C9-O11-C12 178°; C8-C13-O14-H30 -44°; hydrogen bond N2-H···O14 2.08 Å                                         0.000
2          C1-N2-C3-O4 -7°; N2-C3-C5-C6 52°; C7-C8-C9-O10 -24°; C8-C9-O11-C12 177°; C8-C13-O14-H30 168°; hydrogen bond N2-H···O10 1.97 Å                                        0.022
3          C1-N2-C3-O4 -1°; N2-C3-C5-C6 -26°; C7-C8-C9-O10 -8°; C8-C9-O11-C12 179°; C8-C13-O14-H30 163°; hydrogen bond O14-H···O4 2.09 Å                                        0.024
4          C1-N2-C3-O4 10°; N2-C3-C5-C6 -174°; C7-C8-C9-O10 -171°; C8-C9-O11-C12 -180°; C8-C13-O14-H30 -41°; hydrogen bond N2-H···O14 2.25 Å; hydrogen bond O14-H···O10 2.05 Å  0.036
5          C1-N2-C3-O4 11°; N2-C3-C5-C6 -174°; C7-C8-C9-O10 3°; C8-C9-O11-C12 178°; C8-C13-O14-H30 -41°; hydrogen bond N2-H···O14 2.23 Å                                        0.073

CNC(=O)[C@@H]1O[C@@H](O[C@H](Cl)C(F)(F)F)[C@@H](C(=O)O)[C@@H]1P(C)C

conformer  shape                                                                                         energy above the lowest (eV)
1          C1-N2-C3-O4 -2°; N2-C3-C5-O6 14°; O6-C7-O8-C9 -60°; C7-O8-C9-Cl10 -75°; O8-C9-C11-F12 -180°   0.000
2          C1-N2-C3-O4 7°; N2-C3-C5-O6 -117°; O6-C7-O8-C9 -61°; C7-O8-C9-Cl10 -80°; O8-C9-C11-F12 -180°  0.037
3          C1-N2-C3-O4 3°; N2-C3-C5-O6 8°; O6-C7-O8-C9 -60°; C7-O8-C9-Cl10 -74°; O8-C9-C11-F12 -179°     0.099
4          C1-N2-C3-O4 -1°; N2-C3-C5-O6 11°; O6-C7-O8-C9 -62°; C7-O8-C9-Cl10 -77°; O8-C9-C11-F12 180°    0.106
5          C1-N2-C3-O4 3°; N2-C3-C5-O6 18°; O6-C7-O8-C9 -60°; C7-O8-C9-Cl10 -76°; O8-C9-C11-F12 -61°     0.106